Calculated reaction enthalpies from bond strengths (gas phase, 298.15 K, bond dissociation enthalpies in kJ/mol, ±2 kJ/mol):

COC(=O)COC(=O)C(C)N + [H][H] → COC(=O)COC=O + CCN
Broken: C-C in COC(=O)COC(=O)C(C)N 370.1, H-H in [H][H] 435.4
Formed: C-H in COC(=O)COC=O 419.6, C-H in CCN 383.8
ΔH = 805.5 - 803.4 = 2.1 kJ/mol